Vibrations (computed, gas phase, harmonic)

C[C@H]1NCN[C@H]2NCN[C@H]3N[C@@H](NO)[C@@H](C(F)(F)F)C[C@]231, C11H21F3N6O:

Vibrational wavenumbers, cm⁻¹: 55, 62, 101, 114, 124, 146, 166, 175, 194, 202, 238, 255, 266, 290, 314, 319, 335, 342, 362, 372, 382, 418, 434, 469, 497, 513, 531, 541, 544, 574, 580, 601, 625, 654, 674, 734, 750, 791, 800, 809, 842, 872, 890, 899, 922, 935, 946, 971, 976, 1015, 1027, 1046, 1053, 1064, 1069, 1088, 1121, 1127, 1146, 1148, 1158, 1168, 1179, 1189, 1200, 1206, 1220, 1221, 1249, 1265, 1278, 1284, 1299, 1306, 1330, 1340, 1357, 1363, 1365, 1377, 1390, 1394, 1407, 1413, 1420, 1423, 1431, 1446, 1458, 1479, 1481, 1484, 1492, 1497, 1504, 1506, 1511, 1519, 1535, 2769, 2954, 2960, 2991, 3002, 3034, 3056, 3078, 3098, 3106, 3117, 3130, 3168, 3185, 3483, 3499, 3511, 3516, 3533, 3550, 3835
Zero-point energy: 224.8 kcal/mol
Entropy at 298.15 K (vibrations below 60 cm^-1 counted as 60): 561.1 J/(mol K)
Rotational constants (GHz): 0.531, 0.262, 0.212

CS[C@H](Br)CO, C3H7BrOS:

Vibrational wavenumbers, cm⁻¹: 77, 137, 162, 197, 216, 262, 324, 426, 448, 648, 715, 748, 967, 982, 1002, 1070, 1102, 1174, 1205, 1299, 1358, 1366, 1428, 1475, 1491, 1521, 3033, 3053, 3114, 3129, 3148, 3154, 3764
Zero-point energy: 63.2 kcal/mol
Entropy at 298.15 K (vibrations below 60 cm^-1 counted as 60): 377.1 J/(mol K)
Rotational constants (GHz): 2.357, 1.250, 0.948

C[Si](C)(C)[C@H]1C[C@@]1(NC(=O)[C@H]1CCNC1)[N+](=O)[O-], C11H21N3O3Si:

Vibrational wavenumbers, cm⁻¹: 13, 35, 38, 44, 56, 70, 81, 112, 134, 141, 154, 160, 181, 196, 201, 211, 227, 250, 260, 289, 323, 346, 366, 405, 429, 519, 538, 566, 596, 619, 659, 687, 694, 703, 709, 729, 760, 772, 781, 794, 835, 856, 866, 870, 873, 876, 887, 894, 935, 943, 960, 974, 1000, 1015, 1032, 1066, 1085, 1120, 1124, 1131, 1179, 1208, 1214, 1235, 1258, 1275, 1286, 1289, 1296, 1314, 1324, 1344, 1369, 1389, 1404, 1414, 1456, 1463, 1465, 1467, 1475, 1482, 1486, 1488, 1494, 1498, 1515, 1521, 1608, 1759, 3024, 3030, 3030, 3047, 3050, 3070, 3078, 3103, 3107, 3109, 3111, 3113, 3119, 3131, 3134, 3138, 3138, 3144, 3243, 3500, 3623
Zero-point energy: 203.3 kcal/mol
Entropy at 298.15 K (vibrations below 60 cm^-1 counted as 60): 626.5 J/(mol K)
Rotational constants (GHz): 0.684, 0.223, 0.200

O=C(OCc1cnccn1)O[C@H]1CC[C@H]2CNCO[C@@H]21, C13H17N3O4:

Vibrational wavenumbers, cm⁻¹: 17, 21, 28, 48, 72, 77, 114, 157, 175, 206, 210, 235, 306, 327, 345, 377, 408, 421, 440, 461, 483, 508, 530, 587, 605, 638, 653, 680, 720, 764, 785, 799, 808, 842, 847, 895, 917, 952, 956, 967, 970, 980, 992, 1001, 1034, 1043, 1054, 1063, 1075, 1096, 1104, 1137, 1142, 1168, 1175, 1187, 1196, 1197, 1221, 1242, 1258, 1263, 1271, 1302, 1306, 1321, 1324, 1328, 1335, 1339, 1355, 1367, 1393, 1402, 1412, 1420, 1440, 1448, 1482, 1490, 1493, 1505, 1507, 1511, 1514, 1585, 1628, 1802, 2947, 3008, 3016, 3028, 3048, 3078, 3089, 3098, 3100, 3108, 3134, 3146, 3146, 3179, 3193, 3197, 3528
Zero-point energy: 192.0 kcal/mol
Entropy at 298.15 K (vibrations below 60 cm^-1 counted as 60): 557.4 J/(mol K)
Rotational constants (GHz): 0.821, 0.145, 0.131

O=C(OCc1cnccn1)O[C@H]1CC[C@@H]2CNCO[C@H]21, C13H17N3O4:

Vibrational wavenumbers, cm⁻¹: 22, 35, 61, 73, 86, 94, 145, 152, 192, 213, 232, 268, 292, 332, 357, 374, 398, 408, 412, 464, 470, 532, 573, 595, 626, 636, 672, 686, 752, 763, 784, 805, 830, 840, 847, 854, 911, 921, 953, 961, 963, 971, 989, 995, 1001, 1035, 1048, 1064, 1076, 1094, 1101, 1134, 1146, 1151, 1182, 1187, 1189, 1196, 1204, 1240, 1246, 1264, 1274, 1278, 1311, 1314, 1317, 1329, 1333, 1338, 1355, 1379, 1389, 1400, 1412, 1415, 1422, 1442, 1484, 1493, 1494, 1506, 1510, 1512, 1532, 1583, 1629, 1845, 2926, 3012, 3016, 3036, 3049, 3078, 3083, 3090, 3108, 3128, 3137, 3141, 3145, 3178, 3194, 3205, 3510
Zero-point energy: 192.2 kcal/mol
Entropy at 298.15 K (vibrations below 60 cm^-1 counted as 60): 544.1 J/(mol K)
Rotational constants (GHz): 0.424, 0.380, 0.284